Calculated electron affinities of radicals (gas phase, 298.15 K, ±1.8 kJ/mol)

radical	anion	electron affinity (kJ/mol)
CC(C[O])N=O	CC(C[O-])N=O	227.8